# Bond dissociation enthalpy by substituent, computed (gas phase, 298.15 K, from a machine-learned potential, ±0.6 kcal/mol)

{"substituent": "isopropyl", "molecule": "CC(C)CC(=O)NO", "product": "CC(C)CC(=O)N[O] + [H]", "bond_dissociation_enthalpy_kcal_per_mol": 78.2}
{"substituent": "propargyl", "molecule": "C#CCCC(=O)NO", "product": "C#CCCC(=O)N[O] + [H]", "bond_dissociation_enthalpy_kcal_per_mol": 78.4}
{"substituent": "4-fluorophenyl", "molecule": "O=C(Cc1ccc(F)cc1)NO", "product": "[O]NC(=O)Cc1ccc(F)cc1 + [H]", "bond_dissociation_enthalpy_kcal_per_mol": 78.8}
{"substituent": "2-hydroxyethyl", "molecule": "O=C(CCCO)NO", "product": "[O]NC(=O)CCCO + [H]", "bond_dissociation_enthalpy_kcal_per_mol": 79.2}
{"substituent": "acetamido", "molecule": "CC(=O)NCC(=O)NO", "product": "CC(=O)NCC(=O)N[O] + [H]", "bond_dissociation_enthalpy_kcal_per_mol": 81.3}

{"substituent": "trimethylsilyl", "molecule": "C[Si](C)(C)c1ccc(CC(=O)O)cc1", "product": "C[Si](C)(C)c1c[c]c(CC(=O)O)cc1 + [H]", "bond_dissociation_enthalpy_kcal_per_mol": 112.6}
{"substituent": "cyclopropyl", "molecule": "O=C(O)Cc1ccc(C2CC2)cc1", "product": "O=C(O)Cc1[c]cc(C2CC2)cc1 + [H]", "bond_dissociation_enthalpy_kcal_per_mol": 113.0}
{"substituent": "acetoxy", "molecule": "CC(=O)Oc1ccc(CC(=O)O)cc1", "product": "CC(=O)Oc1c[c]c(CC(=O)O)cc1 + [H]", "bond_dissociation_enthalpy_kcal_per_mol": 113.0}
{"substituent": "H", "molecule": "carboxymethylbenzene, O=C(O)Cc1ccccc1", "product": "O=C(O)Cc1[c]cccc1 + [H]", "bond_dissociation_enthalpy_kcal_per_mol": 113.0}
{"substituent": "fluoro", "molecule": "O=C(O)Cc1ccc(F)cc1", "product": "O=C(O)Cc1[c]cc(F)cc1 + [H]", "bond_dissociation_enthalpy_kcal_per_mol": 113.0}

{"substituent": "acetyl", "molecule": "CC(=O)c1cccc2cc([N+](=O)[O-])[nH]c12", "product": "CC(=O)c1cc[c]c2cc([N+](=O)[O-])[nH]c12 + [H]", "bond_dissociation_enthalpy_kcal_per_mol": 113.7}
{"substituent": "hydroxymethyl", "molecule": "O=[N+]([O-])c1cc2cccc(CO)c2[nH]1", "product": "O=[N+]([O-])c1cc2[c]ccc(CO)c2[nH]1 + [H]", "bond_dissociation_enthalpy_kcal_per_mol": 113.9}
{"substituent": "phenyl", "molecule": "O=[N+]([O-])c1cc2cccc(-c3ccccc3)c2[nH]1", "product": "O=[N+]([O-])c1cc2[c]ccc(-c3ccccc3)c2[nH]1 + [H]", "bond_dissociation_enthalpy_kcal_per_mol": 114.0}
{"substituent": "nitro", "molecule": "O=[N+]([O-])c1cc2cccc([N+](=O)[O-])c2[nH]1", "product": "O=[N+]([O-])c1cc2[c]ccc([N+](=O)[O-])c2[nH]1 + [H]", "bond_dissociation_enthalpy_kcal_per_mol": 114.2}
{"substituent": "acetamido", "molecule": "CC(=O)Nc1cccc2cc([N+](=O)[O-])[nH]c12", "product": "CC(=O)Nc1cc[c]c2cc([N+](=O)[O-])[nH]c12 + [H]", "bond_dissociation_enthalpy_kcal_per_mol": 114.4}